Calculated reaction thermochemistry (isolated molecules, 298.15 K, machine-learned potential, ±0.04 eV):

| reaction | type | reaction enthalpy (eV) |
| --- | --- | --- |
| COC(=O)c1cc2cccc(CN)c2[nH]1 + methane (C) ⇌ methyl formate (COC=O) + Cc1cc2cccc(CN)c2[nH]1 | exchange of groups with methane | 0.444 |
| COC(=O)c1cc2cccc(CN)c2[nH]1 + chlorine (ClCl) ⇌ NCc1cccc2cc(C(=O)OCCl)[nH]c12 + hydrogen chloride (Cl) | chlorination of a saturated carbon | -1.228 |
| COC(=O)c1cc2cccc(CN)c2[nH]1 + nitric acid (O[N+](=O)[O-]) ⇌ COC(=O)c1cc2cc([N+](=O)[O-])cc(CN)c2[nH]1 + water (O) | nitration of the aromatic ring with nitric acid | -1.405 |
| COC(=O)c1cc2cccc(CN)c2[nH]1 + chlorine (ClCl) ⇌ COC(=O)c1cc2cccc(C(N)Cl)c2[nH]1 + hydrogen chloride (Cl) | chlorination of a saturated carbon | -1.429 |
| COC(=O)c1cc2cccc(CO)c2[nH]1 + chlorine (ClCl) ⇌ COC(=O)c1cc2cccc(C(O)Cl)c2[nH]1 + hydrogen chloride (Cl) | chlorination of a saturated carbon | -1.410 |
| COC(=O)c1cc2cccc(CO)c2[nH]1 + chlorine (ClCl) ⇌ COC(=O)c1cc2ccc(Cl)c(CO)c2[nH]1 + hydrogen chloride (Cl) | chlorination of the aromatic ring | -1.249 |
| COC(=O)c1cc2cccc(CO)c2[nH]1 + chlorine (ClCl) ⇌ O=C(OCCl)c1cc2cccc(CO)c2[nH]1 + hydrogen chloride (Cl) | chlorination of a saturated carbon | -1.219 |
| COC(=O)c1cc2cccc(CO)c2[nH]1 + chlorine (ClCl) ⇌ COC(=O)c1cc2c(Cl)ccc(CO)c2[nH]1 + hydrogen chloride (Cl) | chlorination of the aromatic ring | -1.298 |
| COC(=O)c1cc2cccc(Cl)c2[nH]1 + nitric acid (O[N+](=O)[O-]) ⇌ COC(=O)c1cc2ccc([N+](=O)[O-])c(Cl)c2[nH]1 + water (O) | nitration of the aromatic ring with nitric acid | -1.042 |
| COC(=O)c1cc2cccc(Cl)c2[nH]1 + nitric acid (O[N+](=O)[O-]) ⇌ COC(=O)c1[nH]c2c(Cl)cccc2c1[N+](=O)[O-] + water (O) | nitration of the aromatic ring with nitric acid | -0.986 |
| COC(=O)c1cc2cccc(Cl)c2[nH]1 + chlorine (ClCl) ⇌ COC(=O)c1cc2cc(Cl)cc(Cl)c2[nH]1 + hydrogen chloride (Cl) | chlorination of the aromatic ring | -1.230 |
| COC(=O)c1cc2cccc(Cl)c2[nH]1 + chlorine (ClCl) ⇌ O=C(OCCl)c1cc2cccc(Cl)c2[nH]1 + hydrogen chloride (Cl) | chlorination of a saturated carbon | -1.208 |
| COC(=O)c1cc2cccc(F)c2[nH]1 + chlorine (ClCl) ⇌ COC(=O)c1[nH]c2c(F)cccc2c1Cl + hydrogen chloride (Cl) | chlorination of the aromatic ring | -1.110 |
| COC(=O)c1cc2cccc(F)c2[nH]1 + chlorine (ClCl) ⇌ COC(=O)c1cc2c(Cl)ccc(F)c2[nH]1 + hydrogen chloride (Cl) | chlorination of the aromatic ring | -1.265 |
| COC(=O)c1cc2cccc(F)c2[nH]1 + chlorine (ClCl) ⇌ O=C(OCCl)c1cc2cccc(F)c2[nH]1 + hydrogen chloride (Cl) | chlorination of a saturated carbon | -1.141 |
| COC(=O)c1cc2cccc(F)c2[nH]1 + nitric acid (O[N+](=O)[O-]) ⇌ COC(=O)c1cc2ccc([N+](=O)[O-])c(F)c2[nH]1 + water (O) | nitration of the aromatic ring with nitric acid | -1.039 |
| COC(=O)c1cc2cccc([N+](=O)[O-])c2[nH]1 + nitric acid (O[N+](=O)[O-]) ⇌ COC(=O)c1cc2ccc([N+](=O)[O-])c([N+](=O)[O-])c2[nH]1 + water (O) | nitration of the aromatic ring with nitric acid | -0.799 |
| COC(=O)c1cc2cccc([N+](=O)[O-])c2[nH]1 + 3 hydrogen ([H][H]) ⇌ COC(=O)c1cc2cccc(N)c2[nH]1 + 2 water (O) | reduction of the nitro group with hydrogen | -4.614 |
| COC(=O)c1cc2cccc([N+](=O)[O-])c2[nH]1 + chlorine (ClCl) ⇌ COC(=O)c1cc2c(Cl)ccc([N+](=O)[O-])c2[nH]1 + hydrogen chloride (Cl) | chlorination of the aromatic ring | -1.268 |
| COC(=O)c1cc2cccc([N+](=O)[O-])c2[nH]1 + chlorine (ClCl) ⇌ O=C(OCCl)c1cc2cccc([N+](=O)[O-])c2[nH]1 + hydrogen chloride (Cl) | chlorination of a saturated carbon | -1.199 |
| COC(=O)c1cc2ccccc2[nH]1 + water (O) ⇌ methanol (CO) + O=C(O)c1cc2ccccc2[nH]1 | hydrolysis of the C(=O)-O bond | 0.270 |
| COC(=O)c1cc2ccccc2[nH]1 + chlorine (ClCl) ⇌ O=C(OCCl)c1cc2ccccc2[nH]1 + hydrogen chloride (Cl) | chlorination of a saturated carbon | -1.216 |
| COC(=O)c1cc2ccccc2[nH]1 + methane (C) ⇌ methyl formate (COC=O) + Cc1cc2ccccc2[nH]1 | exchange of groups with methane | 0.463 |
| COC(=O)c1cc2ccccc2[nH]1 + chlorine (ClCl) ⇌ COC(=O)c1cc2ccc(Cl)cc2[nH]1 + hydrogen chloride (Cl) | chlorination of the aromatic ring | -1.269 |
| COC(=O)c1cccc2cc(C#N)[nH]c12 + nitric acid (O[N+](=O)[O-]) ⇌ COC(=O)c1c([N+](=O)[O-])ccc2cc(C#N)[nH]c12 + water (O) | nitration of the aromatic ring with nitric acid | -0.952 |
| COC(=O)c1cccc2cc(C#N)[nH]c12 + methane (C) ⇌ methyl formate (COC=O) + Cc1cccc2cc(C#N)[nH]c12 | exchange of groups with methane | 0.568 |
| COC(=O)c1cccc2cc(C#N)[nH]c12 + chlorine (ClCl) ⇌ COC(=O)c1ccc(Cl)c2cc(C#N)[nH]c12 + hydrogen chloride (Cl) | chlorination of the aromatic ring | -1.278 |
| COC(=O)c1cccc2cc(C#N)[nH]c12 + chlorine (ClCl) ⇌ N#Cc1cc2cccc(C(=O)OCCl)c2[nH]1 + hydrogen chloride (Cl) | chlorination of a saturated carbon | -1.199 |
| COC(=O)c1cccc2cc(C(C)=O)[nH]c12 + nitric acid (O[N+](=O)[O-]) ⇌ COC(=O)c1cc([N+](=O)[O-])cc2cc(C(C)=O)[nH]c12 + water (O) | nitration of the aromatic ring with nitric acid | -1.336 |
| COC(=O)c1cccc2cc(C(C)=O)[nH]c12 + hydrogen ([H][H]) ⇌ COC(=O)c1cccc2cc(C(C)O)[nH]c12 | hydrogenation of the C=O bond | -0.446 |
| COC(=O)c1cccc2cc(C(C)=O)[nH]c12 + hydroxylamine (NO) ⇌ COC(=O)c1cccc2cc(C(C)=NO)[nH]c12 + water (O) | oxime formation | -0.461 |
| COC(=O)c1cccc2cc(C(C)=O)[nH]c12 + methanol (CO) ⇌ COC(=O)c1cccc2cc(C(C)(O)OC)[nH]c12 | addition of methanol to the carbonyl group | -0.221 |